Electron affinities of radicals, calculated (gas phase, 298.15 K, ±0.03 eV)

radical: anion | electron affinity (eV)
- Clc1ccc(C2=CC=C(Br)[N]2)cc1: Clc1ccc(-c2ccc(Br)[n-]2)cc1 | 2.754
- [CH2]C(=O)NCC(=O)C=C(O)C(F)(F)F: [CH2-]C(=O)NCC(=O)C=C(O)C(F)(F)F | 2.088
- CC(=O)[N]CC(=O)C=C(O)C(F)(F)F: CC(=O)[N-]CC(=O)C=C(O)C(F)(F)F | 3.409
- CC(=O)NCC(=O)C=C([O])C(F)(F)F: CC(=O)NCC(=O)C=C([O-])C(F)(F)F | 3.923
- O=C([CH]Cl)OCC(F)(F)F: O=C([CH-]Cl)OCC(F)(F)F | 2.346